**Reaction enthalpies from bond strengths (calculated, isolated molecules, 298.15 K, bond dissociation enthalpies in kJ/mol, machine-learned potential, ±2 kJ/mol)**

CCCC(O)C=O + BrBr (bromine) -> CCCC(O)C(=O)Br + Br (hydrogen bromide)
Broken: C-H in CCCC(O)C=O 382, Br-Br in BrBr (bromine) 192
Formed: C-Br in CCCC(O)C(=O)Br 291, H-Br in Br (hydrogen bromide) 365
ΔH = 574 - 656 = -82 kJ/mol

CCOC1CCCC1 + O (water) -> CCOC1CCC(O)C1 + [H][H] (hydrogen)
Broken: C-H in CCOC1CCCC1 404, O-H in O (water) 496
Formed: C-O in CCOC1CCC(O)C1 393, H-H in [H][H] (hydrogen) 435
ΔH = 900 - 828 = 72 kJ/mol

C#Cc1nccc(O)n1 + ClCl (chlorine) -> C#Cc1nc(O)cc(Cl)n1 + Cl (hydrogen chloride)
Broken: C-H in C#Cc1nccc(O)n1 452, Cl-Cl in ClCl (chlorine) 242
Formed: C-Cl in C#Cc1nc(O)cc(Cl)n1 389, H-Cl in Cl (hydrogen chloride) 431
ΔH = 694 - 820 = -126 kJ/mol

CC#CC1CCN=N1 + Br (hydrogen bromide) -> CBr (bromomethane) + C#CC1CCN=N1
Broken: C-C in CC#CC1CCN=N1 529, Br-H in Br (hydrogen bromide) 365
Formed: C-Br in CBr (bromomethane) 294, C-H in C#CC1CCN=N1 559
ΔH = 894 - 853 = 41 kJ/mol